Computed reaction energies (isolated molecules, 298.15 K, ±4 kJ/mol)

{"reaction": "CS(=O)(=O)C(c1ccccc1)c1ccc(F)cc1 + C = CS(=O)(=O)Cc1ccc(F)cc1 + Cc1ccccc1", "type": "exchange of groups with methane", "reaction_enthalpy_kj_per_mol": 8}
{"reaction": "CS(=O)Cc1ccccc1 + O[N+](=O)[O-] = CS(=O)Cc1ccc([N+](=O)[O-])cc1 + O", "type": "nitration of the aromatic ring with nitric acid", "reaction_enthalpy_kj_per_mol": -127}